Calculated addition of methanol to the carbonyl group with CO by substituent (gas phase, 298.15 K, ±0.8 kcal/mol)

substituent: molecule | product | reaction enthalpy (kcal/mol)
phenyl: CC(C)(C)CC(=O)Cc1ccccc1 | COC(O)(Cc1ccccc1)CC(C)(C)C | -5.8
cyano: CC(C)(C)CC(=O)CC#N | COC(O)(CC#N)CC(C)(C)C | -8.3
isopropyl: CC(C)CC(=O)CC(C)(C)C | COC(O)(CC(C)C)CC(C)(C)C | -3.0
hydroxy: CC(C)(C)CC(=O)CO | COC(O)(CO)CC(C)(C)C | -5.7
bromo: CC(C)(C)CC(=O)CBr | COC(O)(CBr)CC(C)(C)C | -7.6
chloro: CC(C)(C)CC(=O)CCl | COC(O)(CCl)CC(C)(C)C | -7.8
methylsulfonyl: CC(C)(C)CC(=O)CS(C)(=O)=O | COC(O)(CC(C)(C)C)CS(C)(=O)=O | -4.4
nitro: CC(C)(C)CC(=O)C[N+](=O)[O-] | COC(O)(C[N+](=O)[O-])CC(C)(C)C | -9.3
acetamido: CC(=O)NCC(=O)CC(C)(C)C | COC(O)(CNC(C)=O)CC(C)(C)C | -5.6
carboxy: CC(C)(C)CC(=O)CC(=O)O | COC(O)(CC(=O)O)CC(C)(C)C | -6.6
mercapto: CC(C)(C)CC(=O)CS | COC(O)(CS)CC(C)(C)C | -7.7
vinyl: C=CCC(=O)CC(C)(C)C | C=CCC(O)(CC(C)(C)C)OC | -6.4
benzyl: CC(C)(C)CC(=O)CCc1ccccc1 | COC(O)(CCc1ccccc1)CC(C)(C)C | -3.7
fluoro: CC(C)(C)CC(=O)CF | COC(O)(CF)CC(C)(C)C | -6.4
acetoxy: CC(=O)OCC(=O)CC(C)(C)C | COC(O)(COC(C)=O)CC(C)(C)C | -4.9
carbamoyl: CC(C)(C)CC(=O)CC(N)=O | COC(O)(CC(N)=O)CC(C)(C)C | -7.5
methylthio: CSCC(=O)CC(C)(C)C | COC(O)(CSC)CC(C)(C)C | -6.3
methyl: CCC(=O)CC(C)(C)C | CCC(O)(CC(C)(C)C)OC | -5.1
aminomethyl: CC(C)(C)CC(=O)CCN | COC(O)(CCN)CC(C)(C)C | -6.7
dimethylamino: CN(C)CC(=O)CC(C)(C)C | COC(O)(CN(C)C)CC(C)(C)C | -6.8
methoxycarbonyl: COC(=O)CC(=O)CC(C)(C)C | COC(=O)CC(O)(CC(C)(C)C)OC | -9.1
trifluoromethyl: CC(C)(C)CC(=O)CC(F)(F)F | COC(O)(CC(C)(C)C)CC(F)(F)F | -5.9
tert-butyl: CC(C)(C)CC(=O)CC(C)(C)C | COC(O)(CC(C)(C)C)CC(C)(C)C | -1.3
hydroxymethyl: CC(C)(C)CC(=O)CCO | COC(O)(CCO)CC(C)(C)C | -4.3
cyclopropyl: CC(C)(C)CC(=O)CC1CC1 | COC(O)(CC1CC1)CC(C)(C)C | -5.6
ethyl: CCCC(=O)CC(C)(C)C | CCCC(O)(CC(C)(C)C)OC | -5.0
methoxy: COCC(=O)CC(C)(C)C | COCC(O)(CC(C)(C)C)OC | -7.1
ethynyl: C#CCC(=O)CC(C)(C)C | C#CCC(O)(CC(C)(C)C)OC | -7.6
H: CC(=O)CC(C)(C)C | COC(C)(O)CC(C)(C)C | -5.8
amino: CC(C)(C)CC(=O)CN | COC(O)(CN)CC(C)(C)C | -5.6